One bond to hydrogen stretched or pressed: calculated positions (Å) and forces (kcal/mol/Å, ±0.2); atoms in the order of the SMILES, hydrogens last

molecule                                bond     relaxed length (Å)  length (Å)  force on H, away from its neighbour (kcal/mol/Å)  energy above the relaxed shape (kcal/mol)
C=C(C)COC(=O)/C=C/C(F)F                 C1–H14   1.080               1.405       -110.0                                            24.0
CC(C)(C)C#CCC=O                         C3–H14   1.089               1.003       85.3                                              3.4
FC(F)(F)O[C@H]1C=C[C@@H](C(F)(F)F)C=C1  C14–H20  1.080               1.188       -64.1                                             3.8
CC(=O)O[C@@](N)(C#N)CO                  C1–H13   1.083               1.407       -109.2                                            23.7
COC(=O)C/N=C/c1ccncc1                   C1–H14   1.087               1.194       -61.6                                             3.7
Cc1ccc([C@H]2[C@@H]3CCC[C@@H]32)cc1     C12–H28  1.083               0.953       152.2                                             8.7
C=C(C)C(=C)/C=C\C(C)(C)C                C5–H17   1.081               1.404       -110.4                                            24.1

# C=C(C)COC(=O)/C=C/C(F)F

atom x y z Fx Fy Fz
C1 -1.714 -2.804 -1.880 68.0 -12.6 -63.0
C2 -1.457 -2.190 -0.724 10.1 -0.6 -6.1
C3 -2.494 -1.949 0.328 -3.0 -0.7 -1.2
C4 -0.067 -1.741 -0.406 1.0 0.5 -0.2
O5 -0.105 -0.315 -0.180 -0.6 -0.2 0.1
C6 1.068 0.223 0.179 1.2 -0.5 0.3
O7 2.087 -0.404 0.324 -0.9 0.5 -0.1
C8 0.936 1.689 0.364 -0.4 0.0 -0.3
C9 1.990 2.421 0.715 -0.2 0.1 0.1
C10 1.895 3.893 0.899 0.5 0.6 -0.2
F11 2.263 4.226 2.164 -0.1 -0.1 0.0
F12 2.763 4.518 0.061 -0.2 -0.2 0.2
H13 -2.705 -3.172 -2.109 3.3 -2.0 -5.7
H14 -0.707 -3.006 -2.839 -78.8 15.7 75.1
H15 -2.587 -0.884 0.539 0.3 -0.2 -0.6
H16 -2.215 -2.439 1.262 0.4 -0.4 0.0
H17 -3.465 -2.328 0.014 0.3 0.4 0.6
H18 0.624 -1.951 -1.220 -1.1 0.0 0.4
H19 0.312 -2.217 0.499 -0.1 -0.1 0.6
H20 -0.040 2.126 0.197 0.4 -0.1 0.1
H21 2.957 1.962 0.875 0.1 0.0 0.0
H22 0.898 4.292 0.717 0.0 -0.2 0.1

# CC(C)(C)C#CCC=O

atom x y z Fx Fy Fz
C1 1.385 1.286 -0.862 -0.7 0.0 0.2
C2 0.342 0.194 -1.116 1.8 1.5 -0.5
C3 0.998 -0.993 -1.828 53.8 58.0 13.3
C4 -0.789 0.754 -1.984 -0.3 0.4 0.9
C5 -0.213 -0.255 0.169 -0.9 -0.8 1.5
C6 -0.689 -0.637 1.212 0.7 0.8 -1.5
C7 -1.231 -1.036 2.507 0.3 -0.5 0.2
C8 -0.720 -0.137 3.615 -0.2 0.2 0.2
O9 -1.416 0.281 4.504 0.3 -0.2 -0.2
H10 1.798 1.627 -1.812 0.0 -0.1 -0.1
H11 2.199 0.908 -0.246 0.0 -0.1 0.0
H12 0.935 2.137 -0.355 0.1 0.4 0.2
H13 1.809 -1.403 -1.229 1.1 1.2 0.2
H14 0.329 -1.721 -1.995 -57.2 -61.7 -14.1
H15 1.403 -0.668 -2.787 1.2 1.2 0.4
H16 -0.388 1.084 -2.942 0.2 0.1 -0.4
H17 -1.548 -0.005 -2.167 -0.1 -0.1 -0.2
H18 -1.266 1.604 -1.495 0.2 -0.5 -0.3
H19 -2.319 -1.015 2.519 -0.2 0.0 0.0
H20 -0.912 -2.056 2.744 -0.1 0.3 0.0
H21 0.353 0.113 3.560 -0.1 0.0 0.0

# FC(F)(F)O[C@H]1C=C[C@@H](C(F)(F)F)C=C1

atom x y z Fx Fy Fz
F1 -0.413 -0.161 4.269 -0.1 0.1 0.1
C2 -0.716 0.573 3.217 0.0 -0.1 -0.9
F3 -2.049 0.708 3.165 -0.1 0.0 0.1
F4 -0.223 1.806 3.404 0.1 0.1 0.1
O5 -0.219 -0.018 2.127 0.1 0.0 0.4
C6 -0.478 0.675 0.869 0.2 0.1 0.3
C7 0.840 1.018 0.263 0.6 0.3 -0.6
C8 1.208 0.625 -0.954 -0.2 0.1 0.8
C9 0.332 -0.204 -1.844 -1.4 -1.2 -2.3
C10 1.090 -1.423 -2.343 -0.6 0.0 -0.2
F11 2.203 -1.064 -2.994 0.1 0.0 0.0
F12 0.345 -2.135 -3.198 0.5 0.0 -0.2
F13 1.450 -2.237 -1.352 0.1 -0.1 0.1
C14 -0.955 -0.618 -1.198 -35.9 -35.3 -30.4
C15 -1.316 -0.220 0.020 -2.1 -1.7 -1.9
H16 -1.028 1.589 1.104 0.0 -0.2 0.0
H17 1.504 1.620 0.869 0.0 -0.1 0.1
H18 2.175 0.909 -1.345 -0.2 -0.2 0.0
H19 0.110 0.362 -2.756 0.1 -0.2 0.5
H20 -1.671 -1.328 -1.827 38.7 38.3 33.8
H21 -2.257 -0.540 0.446 0.1 0.0 0.1

# CC(=O)O[C@@](N)(C#N)CO

atom x y z Fx Fy Fz
C1 1.617 1.063 -1.994 54.8 -33.9 -62.5
C2 1.058 -0.044 -1.155 5.1 -7.1 -5.7
O3 1.281 -1.217 -1.298 -1.4 0.6 1.7
O4 0.246 0.443 -0.185 1.1 2.3 -1.3
C5 -0.363 -0.539 0.716 -0.2 -0.9 0.5
N6 -1.201 -1.496 0.101 0.1 0.8 0.6
C7 0.721 -1.190 1.480 -1.9 1.2 -1.8
N8 1.544 -1.635 2.157 1.6 -0.9 1.4
C9 -1.180 0.335 1.670 -0.5 -0.5 0.3
O10 -2.228 0.969 0.976 0.6 0.5 -0.4
H11 0.804 1.610 -2.468 2.7 -1.8 -4.7
H12 2.164 1.759 -1.361 4.3 -1.7 -3.7
H13 2.470 0.519 -2.972 -66.2 41.9 76.0
H14 -2.037 -1.053 -0.252 0.0 -0.1 -0.1
H15 -0.719 -2.019 -0.613 0.2 -0.3 -0.3
H16 -0.513 1.050 2.153 0.0 0.1 -0.1
H17 -1.630 -0.308 2.421 0.3 0.3 -0.3
H18 -1.835 1.631 0.400 -0.5 -0.5 0.4

# COC(=O)C/N=C/c1ccncc1

atom x y z Fx Fy Fz
C1 -4.416 -1.437 0.853 25.3 -21.8 44.4
O2 -3.734 -0.217 0.532 -1.2 -3.1 1.6
C3 -2.440 -0.374 0.227 0.5 -0.3 -0.4
O4 -1.865 -1.429 0.238 0.1 0.3 -0.1
C5 -1.820 0.946 -0.190 0.4 -0.4 -0.4
N6 -0.423 0.988 0.179 0.1 0.0 0.1
C7 0.393 0.483 -0.654 -0.3 0.3 0.1
C8 1.836 0.414 -0.379 -0.2 -0.4 -0.7
C9 2.386 0.905 0.803 0.9 -0.1 0.6
C10 3.757 0.805 0.987 -0.6 0.2 -0.4
N11 4.595 0.263 0.094 -0.3 -0.3 -0.3
C12 4.055 -0.206 -1.032 -0.3 0.4 0.2
C13 2.694 -0.154 -1.314 0.5 0.3 0.4
H14 -3.910 -1.952 1.804 -26.5 26.1 -49.1
H15 -4.376 -2.123 0.011 1.4 -1.0 1.7
H16 -5.438 -1.151 1.069 0.2 -0.3 1.9
H17 -2.357 1.759 0.289 -0.2 0.3 0.0
H18 -1.971 1.024 -1.274 0.0 0.1 0.3
H19 0.065 0.075 -1.616 0.0 -0.1 0.0
H20 1.748 1.348 1.553 0.0 0.0 0.0
H21 4.213 1.178 1.894 0.0 0.0 0.1
H22 4.743 -0.642 -1.744 0.2 -0.1 -0.1
H23 2.315 -0.551 -2.246 -0.1 -0.1 -0.1

# Cc1ccc([C@H]2[C@@H]3CCC[C@@H]32)cc1

atom x y z Fx Fy Fz
C1 -0.149 1.646 -4.581 -0.4 -0.2 0.0
C2 -0.141 1.217 -3.141 -0.3 1.1 -0.6
C3 0.610 0.120 -2.722 -0.2 -0.1 0.9
C4 0.601 -0.299 -1.397 -0.5 0.2 0.9
C5 -0.165 0.371 -0.438 2.2 -1.6 -3.9
C6 -0.200 -0.047 0.983 -0.5 0.5 -0.1
C7 -0.126 -1.517 1.330 -0.3 0.1 0.1
C8 -0.733 -1.949 2.648 0.6 -0.4 -0.1
C9 -0.207 -0.930 3.671 0.0 0.0 -0.3
C10 1.165 -0.493 3.130 -0.2 -0.4 -0.4
C11 1.042 -0.619 1.626 -0.5 -0.1 0.4
C12 -0.913 1.470 -0.858 80.8 -72.7 -97.8
C13 -0.901 1.887 -2.185 2.1 -2.7 -0.9
H14 -0.314 2.718 -4.671 0.0 0.1 0.1
H15 0.794 1.405 -5.067 0.4 -0.1 -0.2
H16 -0.943 1.143 -5.134 0.0 0.0 0.1
H17 1.216 -0.414 -3.442 0.3 -0.2 -0.4
H18 1.200 -1.154 -1.112 0.3 -0.3 -0.2
H19 -0.834 0.572 1.606 0.2 -0.2 0.2
H20 -0.104 -2.210 0.500 0.1 0.0 0.1
H21 -0.369 -2.950 2.889 -0.2 0.3 0.1
H22 -1.822 -1.990 2.626 -0.1 0.1 0.0
H23 -0.878 -0.073 3.722 0.1 -0.1 0.0
H24 -0.144 -1.345 4.675 0.0 0.0 0.0
H25 1.436 0.512 3.455 0.0 0.3 0.2
H26 1.943 -1.175 3.477 0.0 0.1 0.2
H27 1.936 -0.648 1.020 0.4 0.1 -0.2
H28 -1.439 1.944 -0.220 -84.1 75.9 101.6
H29 -1.490 2.746 -2.479 -0.2 0.3 0.1

# C=C(C)C(=C)/C=C\C(C)(C)C

atom x y z Fx Fy Fz
C1 -2.801 -0.034 -0.607 0.0 1.1 -0.6
C2 -2.104 -1.135 -0.291 0.0 -2.3 1.2
C3 -2.752 -2.273 0.444 0.1 0.4 0.2
C4 -0.679 -1.253 -0.649 9.3 1.1 -3.3
C5 0.056 -2.319 -0.295 91.2 -5.0 -26.9
C6 -0.079 -0.200 -1.505 0.1 1.7 -1.0
C7 0.786 0.766 -1.173 -0.8 -0.7 0.3
C8 1.369 1.168 0.163 0.3 0.2 0.2
C9 1.468 2.698 0.166 0.9 0.2 0.8
C10 0.534 0.742 1.369 -0.3 0.3 -0.2
C11 2.781 0.583 0.283 -0.1 0.2 0.0
H12 -3.847 0.052 -0.348 0.2 -0.2 0.0
H13 -2.340 0.798 -1.120 -0.1 -0.3 0.1
H14 -2.691 -3.197 -0.130 0.0 -0.4 -0.2
H15 -3.800 -2.053 0.634 -0.2 -0.1 0.0
H16 -2.262 -2.450 1.402 0.1 0.0 0.1
H17 1.404 -2.412 -0.678 -106.0 7.3 30.1
H18 -0.355 -3.132 0.286 5.9 -2.5 -0.5
H19 -0.383 -0.244 -2.547 0.0 -0.3 0.3
H20 1.137 1.382 -1.996 -0.2 -0.1 0.0
H21 2.074 3.053 -0.668 0.0 0.0 0.0
H22 1.928 3.045 1.093 -0.3 -0.3 -0.7
H23 0.479 3.150 0.086 -0.3 0.1 -0.1
H24 0.536 -0.335 1.505 0.2 -0.5 0.0
H25 -0.500 1.069 1.264 0.1 0.1 0.0
H26 0.948 1.199 2.269 0.0 0.0 0.1
H27 2.744 -0.506 0.311 0.0 0.2 -0.1
H28 3.403 0.883 -0.561 -0.2 0.0 0.2
H29 3.256 0.936 1.201 0.1 -0.1 -0.3